Torsional energies of CC(C)[C@@H]1CN1c1ccc(Cl)cc1 (calculated, isolated molecules, the rest relaxed at each angle, atoms numbered as in the SMILES, hydrogens last, machine-learned potential, ±0.1 kcal/mol)

C1-C2-C4-C5 angle (degrees): torsional energy (kcal/mol)
0: 1.6
15: 0.8
30: 0.9
45: 1.5
60: 2.4
75: 3.4
90: 3.7
105: 2.9
120: 1.4
135: 0.3
150: 0.0
165: 0.6
180: 1.9
195: 3.4
210: 3.9
225: 3.0
240: 1.8
255: 1.1
270: 1.0
285: 1.5
300: 2.5
315: 3.7
330: 4.1
345: 3.0